# Calculated proton affinities of N#CN1CCOC(O)C1 (isolated molecules, 298.15 K, machine-learned potential, ±2 kJ/mol)

| ion formed | atom | proton affinity (kJ/mol) |
| --- | --- | --- |
| [NH+]#CN1CCOC(O)C1 | N | 865 |
| N#C[NH+]1CCOC(O)C1 | N | 810 |
| N#CN1CC[OH+]C(O)C1 | O | 774 |
| N#CN1CCOC([OH2+])C1 | O | 754 |